Dissociation curves (calculated, isolated molecules, molecules kept rigid in the shapes that they have in contact, zero with the same shapes far apart, machine-learned potential, ±0.4 kJ/mol):

**c1ccsc1 and CC(C)=O, S···C**

| distance (Å) | energy (kJ/mol) |
| --- | --- |
| 3.35 | -7.5 |
| 3.55 | -15.4 |
| 3.75 | -17.1 |
| 3.95 | -16.1 |
| 4.15 | -14.1 |
| 4.45 | -10.8 |
| 4.75 | -8.1 |
| 5.25 | -4.8 |
| 5.75 | -2.9 |
| 6.75 | -1.2 |
| 7.75 | -0.6 |
| 9.75 | -0.2 |

**C[NH3+] and C1CCCC1, H···C**

| distance (Å) | energy (kJ/mol) |
| --- | --- |
| 1.76 | -18.9 |
| 1.96 | -34.9 |
| 2.16 | -38.4 |
| 2.36 | -36.4 |
| 2.56 | -32.3 |
| 2.86 | -25.6 |
| 3.16 | -19.9 |
| 3.66 | -13.1 |
| 4.16 | -9.0 |
| 5.16 | -4.7 |
| 6.16 | -2.6 |
| 8.16 | -1.1 |

**F/C=C/S and CO, S···O**

| distance (Å) | energy (kJ/mol) |
| --- | --- |
| 3.05 | -13.3 |
| 3.25 | -21.1 |
| 3.45 | -22.9 |
| 3.65 | -21.8 |
| 3.85 | -19.5 |
| 4.15 | -15.7 |
| 4.45 | -12.2 |
| 4.95 | -7.9 |
| 5.45 | -5.2 |
| 6.45 | -2.4 |
| 7.45 | -1.3 |
| 9.45 | -0.5 |

**O and CS(C)=O, H···O**

| distance (Å) | energy (kJ/mol) |
| --- | --- |
| 1.44 | -15.8 |
| 1.64 | -37.6 |
| 1.84 | -42.2 |
| 2.04 | -39.7 |
| 2.24 | -34.7 |
| 2.54 | -26.7 |
| 2.84 | -19.9 |
| 3.34 | -12.1 |
| 3.84 | -7.6 |
| 4.84 | -3.4 |
| 5.84 | -1.8 |
| 7.84 | -0.7 |

**O=[N+]([O-])N1CC1 and c1ccccc1, N···C**

| distance (Å) | energy (kJ/mol) |
| --- | --- |
| 2.88 | -11.1 |
| 3.08 | -21.7 |
| 3.28 | -24.1 |
| 3.48 | -22.8 |
| 3.68 | -20.1 |
| 3.98 | -15.7 |
| 4.28 | -11.9 |
| 4.78 | -7.4 |
| 5.28 | -4.8 |
| 6.28 | -2.2 |
| 7.28 | -1.1 |
| 9.28 | -0.4 |

**FCCCCCl and ClC(Cl)Cl, C···Cl**

| distance (Å) | energy (kJ/mol) |
| --- | --- |
| 3.45 | -8.4 |
| 3.65 | -18.0 |
| 3.85 | -20.1 |
| 4.05 | -18.9 |
| 4.25 | -16.5 |
| 4.55 | -12.6 |
| 4.85 | -9.4 |
| 5.35 | -5.7 |
| 5.85 | -3.5 |
| 6.85 | -1.5 |
| 7.85 | -0.7 |
| 9.85 | -0.2 |